# Conformers of Cc1ccc2c(Cc3ccccc3)c[nH]c2c1, computed (gas phase, atoms numbered as in the SMILES, hydrogens last, ±0.004 eV)

| conformer | shape | energy above the lowest (eV) |
| --- | --- | --- |
| 1 | C5-C6-C7-C8 179°; C6-C7-C8-C9 -89° | 0.000 |
| 2 | C5-C6-C7-C8 57°; C6-C7-C8-C9 40° | 0.003 |
| 3 | C5-C6-C7-C8 -57°; C6-C7-C8-C9 125° | 0.008 |